Reaction thermochemistry, computed (isolated molecules, 298.15 K, ±1.2 kcal/mol)

reaction	heat of reaction (kcal/mol)	ΔG (kcal/mol)	log10 K
CNC(Nc1nnco1)C(=O)Nc1cnnn1C[Si](C)(C)C + chlorine, ClCl ⇌ CNC(Nc1nnco1)C(=O)Nc1c(Cl)nnn1C[Si](C)(C)C + hydrogen chloride, Cl	-24.6	-24.0	17.6
CNC(Nc1nnco1)C(=O)Nc1cnnn1C[Si](C)(C)C + chlorine, ClCl ⇌ C[Si](C)(C)Cn1nncc1NC(=O)C(NCCl)Nc1nnco1 + hydrogen chloride, Cl	-27.2	-26.4	19.4
CNC(Nc1nnco1)C(=O)Nc1cnnn1C[Si](C)(C)C + water, O ⇌ CNC(Nc1nnco1)C(=O)O + C[Si](C)(C)Cn1nncc1N	8.1	4.0	-2.9
CNC(Nc1nnco1)C(=O)Nc1cnnn1C[Si](C)(C)C + chlorine, ClCl ⇌ CNC(Nc1nnco1)C(=O)Nc1cnnn1C(Cl)[Si](C)(C)C + hydrogen chloride, Cl	-29.9	-29.5	21.6